Car of single atoms of Al and O, Al12O13, computed

Start (Å):
O -5.91 0.00 -0.00
O -2.51 0.09 -0.04
Al -0.75 -0.04 -0.04
O 1.14 -0.06 0.00
Al 2.74 -0.03 0.06
O 4.65 -0.04 -0.09
Al 6.05 0.40 -0.01
O 5.93 1.95 -0.07
Al 4.52 2.32 -0.02
O 2.96 2.61 0.04
Al 2.19 4.22 0.10
O 0.71 4.65 -0.04
Al -1.11 4.74 -0.04
O -2.56 4.40 -0.05
Al -3.46 2.85 -0.00
O -4.95 2.34 0.04
Al -5.97 1.83 0.02
O -1.97 -1.67 -0.00
Al -5.33 -1.84 0.01
O -4.38 -3.10 0.02
Al -2.68 -3.25 0.02
O 5.27 -1.79 -0.11
Al 1.89 -1.78 -0.01
O 2.72 -3.23 0.04
Al 4.35 -3.21 0.01

Relaxed: Al12O13
Energy released: 42.4 eV, ±2%